Geometry and vibrations, computed (isolated molecules, Å, at the energy minimum):

**c1ccc(CC[C@@H]2C[C@@H]3CCCC[C@@H]3CS2)cc1, C17H24S**

42
c1ccc(CC[C@@H]2C[C@@H]3CCCC[C@@H]3CS2)cc1
C 1.598 -4.776 0.770
C 2.811 -4.176 0.449
C 3.098 -2.896 0.908
C 2.182 -2.195 1.695
C 2.489 -0.794 2.150
C 2.283 0.242 1.040
C 0.860 0.314 0.505
C 0.734 1.336 -0.613
C -0.619 1.315 -1.343
C -0.889 2.700 -1.936
C -2.253 2.813 -2.601
C -3.347 2.459 -1.602
C -3.131 1.045 -1.077
C -1.760 0.836 -0.428
C -1.642 1.483 0.947
S -0.257 0.761 1.883
C 0.970 -2.806 2.011
C 0.678 -4.087 1.552
H 1.373 -5.772 0.416
H 3.535 -4.706 -0.155
H 4.046 -2.436 0.659
H 1.863 -0.541 3.008
H 3.526 -0.739 2.486
H 2.940 -0.004 0.200
H 2.573 1.230 1.405
H 0.571 -0.675 0.141
H 0.902 2.326 -0.179
H 1.538 1.172 -1.336
H -0.559 0.601 -2.171
H -0.090 2.943 -2.641
H -0.828 3.445 -1.136
H -2.308 2.128 -3.453
H -2.397 3.821 -2.992
H -4.332 2.537 -2.064
H -3.327 3.175 -0.776
H -3.218 0.352 -1.919
H -3.911 0.771 -0.364
H -1.642 -0.240 -0.275
H -2.533 1.293 1.546
H -1.511 2.562 0.873
H 0.248 -2.268 2.613
H -0.266 -4.547 1.809

Frequencies (harmonic, cm-1): 24, 32, 41, 76, 95, 127, 162, 183, 197, 237, 289, 309, 331, 353, 360, 376, 391, 411, 453, 462, 500, 514, 563, 583, 599, 628, 651, 712, 757, 763, 771, 783, 818, 856, 862, 864, 896, 905, 916, 931, 957, 969, 985, 988, 1004, 1011, 1019, 1028, 1050, 1054, 1073, 1084, 1094, 1105, 1109, 1121, 1130, 1162, 1168, 1173, 1176, 1200, 1212, 1228, 1234, 1244, 1262, 1282, 1293, 1300, 1320, 1332, 1340, 1349, 1358, 1368, 1370, 1376, 1381, 1384, 1390, 1401, 1406, 1411, 1476, 1482, 1485, 1488, 1489, 1496, 1497, 1500, 1509, 1533, 1632, 1654, 3003, 3010, 3013, 3014, 3018, 3019, 3024, 3032, 3039, 3042, 3052, 3058, 3064, 3065, 3073, 3076, 3080, 3090, 3102, 3164, 3174, 3184, 3193, 3206
Zero-point energy: 985 kJ/mol
Entropy at 298.15 K (vibrations below 60 cm^-1 counted as 60): 536.3 J/(mol K)
Rotational constants (GHz): 0.760, 0.190, 0.183

**c1ccc(CC[C@@H]2C[C@H]3CCCC[C@@H]3CS2)cc1, C17H24S**

42
c1ccc(CC[C@@H]2C[C@H]3CCCC[C@@H]3CS2)cc1
C -0.272 0.468 3.667
C -1.413 1.116 3.208
C -1.341 1.957 2.101
C -0.136 2.165 1.432
C -0.056 3.075 0.231
C 0.528 2.443 -1.044
C -0.477 1.659 -1.892
C -1.199 0.524 -1.170
C -0.297 -0.620 -0.719
C -1.090 -1.617 0.121
C -0.223 -2.776 0.597
C 0.441 -3.474 -0.583
C 1.244 -2.482 -1.416
C 0.384 -1.316 -1.901
C 1.235 -0.342 -2.705
S 0.302 1.035 -3.412
C 1.006 1.523 1.915
C 0.941 0.679 3.017
H -0.325 -0.189 4.523
H -2.360 0.966 3.708
H -2.236 2.453 1.747
H 0.570 3.930 0.496
H -1.049 3.477 0.017
H 1.374 1.806 -0.780
H 0.931 3.235 -1.676
H -1.226 2.363 -2.263
H -1.965 0.124 -1.841
H -1.719 0.927 -0.298
H 0.495 -0.214 -0.078
H -1.920 -2.006 -0.481
H -1.530 -1.095 0.975
H 0.550 -2.388 1.269
H -0.820 -3.484 1.174
H -0.329 -3.930 -1.213
H 1.086 -4.283 -0.237
H 2.064 -2.084 -0.807
H 1.701 -2.982 -2.273
H -0.400 -1.708 -2.560
H 1.692 -0.846 -3.558
H 2.047 0.043 -2.084
H 1.957 1.680 1.421
H 1.836 0.187 3.371

Frequencies (harmonic, cm-1): 15, 44, 66, 78, 81, 153, 186, 212, 235, 240, 284, 313, 327, 333, 350, 372, 413, 422, 427, 457, 482, 498, 533, 562, 607, 628, 702, 712, 747, 764, 769, 780, 823, 847, 860, 866, 872, 909, 920, 937, 939, 963, 983, 988, 1001, 1004, 1018, 1036, 1051, 1053, 1072, 1078, 1098, 1098, 1120, 1130, 1136, 1151, 1171, 1178, 1189, 1200, 1220, 1226, 1240, 1256, 1262, 1277, 1294, 1304, 1318, 1327, 1334, 1346, 1353, 1358, 1370, 1373, 1380, 1384, 1388, 1391, 1405, 1407, 1470, 1481, 1482, 1489, 1489, 1491, 1492, 1494, 1506, 1532, 1630, 1652, 2993, 2999, 3004, 3012, 3015, 3020, 3026, 3027, 3030, 3040, 3048, 3059, 3063, 3070, 3072, 3075, 3077, 3088, 3093, 3165, 3167, 3184, 3192, 3205
Zero-point energy: 985 kJ/mol
Entropy at 298.15 K (vibrations below 60 cm^-1 counted as 60): 531.0 J/(mol K)
Rotational constants (GHz): 0.496, 0.341, 0.236